Reaction enthalpies from bond strengths, calculated (isolated molecules, 298.15 K, bond dissociation enthalpies in kJ/mol, from a machine-learned potential, ±2 kJ/mol):

CSCNC(=O)CCN + methane, C → methylamine, CN + CCC(=O)NCSC
Broken: N-C in CSCNC(=O)CCN 370.0, C-H in methane, C 438.0
Formed: N-C in methylamine, CN 352.4, C-H in CCC(=O)NCSC 425.7
ΔH = 808.0 - 778.1 = 29.9 kJ/mol

C#Cc1cc2ccc(Cl)cc2o1 + bromine, BrBr → bromoacetylene, C#CBr + Clc1ccc2cc(Br)oc2c1
Broken: C-C in C#Cc1cc2ccc(Cl)cc2o1 612.3, Br-Br in bromine, BrBr 192.5
Formed: C-Br in bromoacetylene, C#CBr 398.6, C-Br in Clc1ccc2cc(Br)oc2c1 360.0
ΔH = 804.8 - 758.6 = 46.2 kJ/mol